Reaction thermochemistry (computed, isolated molecules, 298.15 K, machine-learned potential, ±3 kJ/mol)

reaction	type	heat of reaction (kJ/mol)
C=COC(C=CB(O)O)CF + [H][H] → CCOC(C=CB(O)O)CF	hydrogenation of the C=C bond	-115
C=COC(C=CB(O)O)CF + C=CC=C → OB(O)C=CC(CF)OC1CC=CCC1	Diels-Alder reaction with 1,3-butadiene	-158